Computed conformers (isolated molecules, atoms numbered as in the SMILES, hydrogens last, machine-learned potential, ±0.004 eV)

**O/N=C\C#C[C@H]1CO[C@@H]1SC1CCCCC1**

| conformer | shape | ΔE (eV) |
| --- | --- | --- |
| 1 | H17-O1-N2-C3 180°; O8-C9-S10-C11 85°; C9-S10-C11-C12 171°; S10 on C11 equatorial | 0.000 |
| 2 | H17-O1-N2-C3 -180°; O8-C9-S10-C11 89°; C9-S10-C11-C12 172°; S10 on C11 axial | 0.026 |
| 3 | H17-O1-N2-C3 -180°; O8-C9-S10-C11 70°; C9-S10-C11-C12 74°; S10 on C11 equatorial | 0.027 |
| 4 | H17-O1-N2-C3 -179°; O8-C9-S10-C11 88°; C9-S10-C11-C12 174°; S10 on C11 axial | 0.035 |
| 5 | H17-O1-N2-C3 180°; O8-C9-S10-C11 70°; C9-S10-C11-C12 -159°; S10 on C11 axial | 0.055 |

**O/N=C/C#Cc1ncc(C#C[C@H]2CCCS2)nn1**

| conformer | shape | ΔE (eV) |
| --- | --- | --- |
| 1 | H19-O1-N2-C3 180° | 0.000 |
| 2 | H19-O1-N2-C3 180° | 0.009 |
| 3 | H19-O1-N2-C3 180° | 0.009 |
| 4 | H19-O1-N2-C3 180° | 0.033 |